Computed geometry (isolated molecules, Å, at the energy minimum):

29
C13H15N
C 1.2725 2.4221 3.9231
C -0.5855 -2.0648 -1.7336
C 1.1335 3.2548 2.8187
H -2.0562 -0.8552 -2.7631
C 1.0114 1.3284 1.3421
H 0.2048 -1.1304 0.5010
C -2.9790 -2.5952 -2.0572
H 1.0558 1.5047 -0.8206
H -0.0310 0.6267 -2.8022
H 1.4170 0.3848 4.5848
C -2.0110 -1.5156 -1.8960
C 1.1719 0.5032 2.4630
H 1.1238 4.3284 2.9471
C 0.8593 0.8070 -0.0171
H 1.2290 -0.5695 2.3369
N 0.4128 -1.0332 -1.5498
C 1.2914 1.0432 3.7361
H -0.5563 -2.7296 -0.8702
H 0.8909 3.3694 0.6928
C 0.4755 -0.4529 -0.3009
H -2.2652 -0.9156 -1.0205
C -3.7384 -3.5222 -2.1865
H 0.6636 -0.8045 -3.5927
C 1.0053 2.7132 1.5461
H -0.3218 -2.6557 -2.6108
H -4.4204 -4.3272 -2.3003
C 0.6880 -0.1943 -2.6923
H 1.3765 2.8406 4.9139
H 1.6819 0.2394 -2.5919

Structure: C#CCCN(C)/C=C/c1ccccc1

29
C13H15N
C 0.9797 3.1503 1.2625
H 1.1708 0.0858 0.4782
N -1.1553 0.9087 -0.9378
H 0.0635 -1.8726 -2.3934
C 1.3155 -2.8499 2.1686
C 0.6896 -3.6675 1.2322
C 0.6097 3.0955 0.1164
C -1.2040 2.2775 -1.3825
H 0.8802 2.4859 -1.8654
H 0.0378 4.0185 -1.6762
H -0.8756 0.7252 1.1696
H -0.2647 -3.7730 -0.6849
H -0.7526 0.2561 -2.8440
C 0.1372 3.0126 -1.2636
C 1.0104 -0.9617 0.6974
H -1.5083 2.2996 -2.4331
H 1.9846 -0.8565 2.6011
C 1.4790 -1.4969 1.8914
H -1.9252 -0.4694 0.4024
H -2.4890 1.1981 0.6164
C 0.2212 -3.1323 0.0396
H 0.5669 -4.7230 1.4315
C -0.0947 -1.2342 -1.5337
H 1.6816 -3.2652 3.0968
H 1.3122 3.2036 2.2693
C -0.6430 -0.0286 -1.8009
H -1.9616 2.8048 -0.8027
C 0.3568 -1.7675 -0.2434
C -1.6229 0.5761 0.3881

Structure: C#CCCN(C)/C=C\c1ccccc1

30
C11H18O
H -0.5985 3.4758 -2.6710
H -0.4125 2.1853 -3.8583
C 0.5439 -1.9310 1.5937
H -3.2582 0.9340 -1.7723
H -0.1543 -2.7566 1.4158
H 2.2163 -2.6750 0.3975
H 2.7453 -0.8667 2.8312
C -0.9664 1.8669 -0.4575
H -2.6904 1.2058 0.7525
O 0.8594 -0.3864 -0.2039
H 0.7467 2.3380 -2.5351
H -1.3347 2.8820 -0.2855
H 2.1207 -3.2196 3.4429
C -1.1683 1.5210 -1.9405
C -0.3055 2.4318 -2.8018
C 0.1296 -0.7927 0.6811
H 3.3641 -3.8574 2.2781
C 3.0470 -1.6573 2.1591
C -1.6851 0.9256 0.4568
H -2.7616 1.3855 -3.4010
H -0.8294 0.4919 -2.0765
H -1.8493 -0.8141 1.6067
H 0.3741 -1.6207 2.6294
H 0.1010 1.8464 -0.2453
H 3.9910 -1.4951 1.6631
C -2.6339 1.6203 -2.3443
H -3.0072 2.6340 -2.1808
C 2.6706 -3.0688 2.5251
C 1.9653 -2.3654 1.4014
C -1.2197 -0.2374 0.9394

Structure: CC(C)C/C=C\C(=O)CC1CC1

23
C8H13FO
O 0.3780 -1.7052 1.5170
C -1.0924 -0.2005 0.1750
C -0.6063 -1.3223 2.4858
F 2.8327 1.0999 -1.3623
C 1.8863 0.0919 -1.2037
H -1.3379 -0.4422 -1.9851
C -0.3551 1.0548 0.6662
C 0.5052 0.6136 -1.5338
H 0.5209 0.7615 1.2462
H 0.8931 2.4781 -0.4515
H 0.4982 0.9158 -2.5811
C -0.5369 -0.4816 -1.2490
H -0.4428 -0.3524 2.9381
H -2.1608 0.0149 0.1014
C -0.9482 -1.4021 1.0685
H 1.9484 -0.2646 -0.1748
H -0.9803 1.6807 1.3010
H -0.0943 -1.4781 -1.3108
H -0.7522 2.2943 -1.0583
C 0.0898 1.7615 -0.6118
H -1.4935 -2.2828 0.7421
H 2.1606 -0.7214 -1.8760
H -0.9126 -2.1140 3.1571

Structure: FC[C@@H]1CC[C@H]([C@@H]2CO2)C1

17
C5H8N2O2
H -0.5559 1.4260 1.4636
H 1.7363 1.2771 0.6712
C 1.5520 -0.5495 -0.4527
C 1.0267 0.7242 0.0723
O 1.8187 -2.2000 -1.8822
H -2.9607 -0.2600 2.9275
N -2.1882 -0.7254 1.3025
C -1.2898 -0.3542 0.4740
N 1.2376 -0.9513 -1.6204
C -0.4122 0.8173 0.5867
H -0.3334 1.0861 -1.6125
H 0.0862 2.5882 -0.6588
H 2.1990 -1.1570 0.1753
H 1.5319 -2.3788 -2.7801
O -2.2585 0.1394 2.4111
H -1.2022 -0.9947 -0.3943
C 0.0127 1.5125 -0.6833

Structure: O/N=C\[C@@H]1C[C@@H]1/C=N/O

17
C5H8N2O2
N 0.0235 2.1532 -1.7811
C -0.0631 -2.0389 0.2861
H 0.6435 3.6738 -2.6614
H 0.4252 2.1565 0.2338
O 1.9139 -2.3151 1.2488
H -0.9138 -2.4500 -0.2458
H 2.4958 -3.0655 1.3834
H -1.0665 -0.1091 -1.3153
C -0.0591 -0.6071 0.6079
N 0.8377 -2.9007 0.5605
H -1.3909 0.8496 1.6157
O 0.6823 3.3921 -1.7453
C -1.3783 0.0679 0.8713
H -2.2701 -0.5389 0.8257
C -0.6637 0.3388 -0.4186
C -0.0156 1.6392 -0.6167
H 0.7993 -0.2459 1.1509

Structure: O/N=C\[C@@H]1C[C@H]1/C=N/O